## Calculated reaction energies (isolated molecules, 298.15 K, from a machine-learned potential, ±0.6 kcal/mol)

| reaction | type | reaction enthalpy (kcal/mol) |
| --- | --- | --- |
| N#CCCCN=[N+]=[N-] + chlorine (ClCl) = N#CCCC(Cl)N=[N+]=[N-] + hydrogen chloride (Cl) | chlorination of a saturated carbon | -30.4 |
| N#CCCCN=[N+]=[N-] + hydrogen ([H][H]) = N#CCCCN + nitrogen (N#N) | reduction of the azide with hydrogen | -76.7 |
| [N-]=[N+]=NCCB(O)O + hydrogen ([H][H]) = NCCB(O)O + nitrogen (N#N) | reduction of the azide with hydrogen | -81.0 |
| [N-]=[N+]=NCCB(O)O + methane (C) = CCB(O)O + methyl azide (CN=[N+]=[N-]) | exchange of groups with methane | 5.1 |
| [N-]=[N+]=NCCC(F)F + chlorine (ClCl) = [N-]=[N+]=NCC(Cl)C(F)F + hydrogen chloride (Cl) | chlorination of a saturated carbon | -26.1 |
| [N-]=[N+]=NCCC(F)F + chlorine (ClCl) = [N-]=[N+]=NCCC(F)(F)Cl + hydrogen chloride (Cl) | chlorination of a saturated carbon | -29.1 |
| [N-]=[N+]=NCCC(N)=O + hydrogen ([H][H]) = NCCC(N)=O + nitrogen (N#N) | reduction of the azide with hydrogen | -77.9 |
| [N-]=[N+]=NCCC(N)=O + acetylene (C#C) = NC(=O)CCn1ccnn1 | addition of acetylene to the azide | -67.8 |
| [N-]=[N+]=NCCC1CC1 + hydrogen ([H][H]) = NCCC1CC1 + nitrogen (N#N) | reduction of the azide with hydrogen | -75.3 |
| [N-]=[N+]=NCCC1CC1 + chlorine (ClCl) = [N-]=[N+]=NC(Cl)CC1CC1 + hydrogen chloride (Cl) | chlorination of a saturated carbon | -30.7 |
| [N-]=[N+]=NCCCCO = C=CCCN=[N+]=[N-] + water (O) | loss of water | 9.0 |
| [N-]=[N+]=NCCCCO + acetylene (C#C) = OCCCCn1ccnn1 | addition of acetylene to the azide | -67.0 |
| [N-]=[N+]=NCCS + methane (C) = CCS + methyl azide (CN=[N+]=[N-]) | exchange of groups with methane | 4.6 |
| [N-]=[N+]=NCCS + methane (C) = CCN=[N+]=[N-] + methanethiol (CS) | exchange of groups with methane | 3.2 |
| C=CCC(C)OO + methane (C) = propene (C=CC) + CC(C)OO | exchange of groups with methane | 2.4 |
| C=CCC(C)OO + chlorine (ClCl) = C=CCC(CCl)OO + hydrogen chloride (Cl) | chlorination of a saturated carbon | -27.7 |
| CC#CC(C)OO + chlorine (ClCl) = CC#CC(CCl)OO + hydrogen chloride (Cl) | chlorination of a saturated carbon | -26.0 |
| CC#CC(C)OO + methane (C) = propyne (C#CC) + CC(C)OO | exchange of groups with methane | 3.6 |
| CC(=O)C(C)OO + water (O) = CC(OO)C(C)(O)O | hydration of the carbonyl group | -6.6 |
| CC(=O)C(C)OO + methylamine (CN) = CN=C(C)C(C)OO + water (O) | imine formation with methylamine | -1.3 |
| CC(=O)CC(C)OO + water (O) = CC(CC(C)(O)O)OO | hydration of the carbonyl group | -6.3 |
| CC(=O)CC(C)OO + dimethyl sulfide (CSC) = CC(=O)CC(C)O + dimethyl sulfoxide (CS(C)=O) | oxidation of dimethyl sulfide by the hydroperoxide | -46.4 |
| CC(=O)CCCOO + dimethyl sulfide (CSC) = CC(=O)CCCO + dimethyl sulfoxide (CS(C)=O) | oxidation of dimethyl sulfide by the hydroperoxide | -42.1 |
| CC(=O)CCCOO + methanol (CO) = COC(C)(O)CCCOO | addition of methanol to the carbonyl group | -6.5 |